Vibrations (calculated, isolated molecules, harmonic):

**CS[C@@H]1CC[C@@H]2[C@H]3CNCC[C@@H]3[C@@H]2C1, C12H21NS**

Vibrational wavenumbers, cm⁻¹: 44, 76, 92, 142, 163, 173, 179, 220, 272, 293, 306, 349, 373, 395, 415, 484, 511, 536, 563, 597, 685, 704, 746, 761, 805, 812, 842, 875, 889, 919, 936, 960, 973, 974, 982, 996, 999, 1018, 1066, 1081, 1096, 1107, 1119, 1135, 1143, 1161, 1168, 1174, 1200, 1219, 1250, 1258, 1266, 1273, 1277, 1298, 1314, 1316, 1334, 1342, 1349, 1356, 1359, 1371, 1379, 1382, 1403, 1412, 1438, 1476, 1483, 1489, 1492, 1493, 1495, 1496, 1505, 1508, 2989, 3004, 3018, 3023, 3024, 3028, 3031, 3035, 3040, 3042, 3044, 3055, 3073, 3085, 3086, 3087, 3090, 3091, 3125, 3143, 3513
Zero-point energy: 832.4 kJ/mol
Entropy at 298.15 K (vibrations below 60 cm^-1 counted as 60): 476.1 J/(mol K)
Rotational constants (GHz): 1.465, 0.306, 0.287

**CS[C@@H]1CC[C@@H]2C[C@@H](C(C)=O)CC[C@H]2C1, C13H22OS**

Vibrational wavenumbers, cm⁻¹: 33, 55, 63, 93, 108, 129, 161, 164, 185, 193, 241, 277, 279, 327, 346, 362, 381, 419, 455, 469, 510, 522, 559, 578, 692, 730, 746, 773, 791, 845, 881, 892, 908, 918, 932, 972, 976, 978, 983, 1004, 1013, 1033, 1059, 1083, 1102, 1117, 1130, 1140, 1154, 1162, 1192, 1199, 1212, 1239, 1255, 1269, 1296, 1307, 1322, 1332, 1339, 1352, 1355, 1362, 1374, 1377, 1380, 1384, 1388, 1396, 1407, 1413, 1472, 1476, 1477, 1485, 1486, 1490, 1493, 1495, 1505, 1509, 1763, 2984, 3002, 3004, 3016, 3021, 3024, 3026, 3034, 3037, 3041, 3043, 3044, 3064, 3070, 3073, 3085, 3086, 3094, 3115, 3128, 3143, 3162
Zero-point energy: 867.4 kJ/mol
Entropy at 298.15 K (vibrations below 60 cm^-1 counted as 60): 525.9 J/(mol K)
Rotational constants (GHz): 1.173, 0.255, 0.248